**Bond dissociation enthalpies (computed, isolated molecules, 298.15 K, some bonds left out, from a machine-learned potential, ±0.02 eV)**

C=COCF:

| bond | radicals formed | bond dissociation enthalpy (eV) |
| --- | --- | --- |
| C-F | [CH2]OC=C + fluorine atom ([F]) | 5.006 |
| C-H | [CH]=COCF + hydrogen atom ([H]) | 4.919 |
| C-H | C=[C]OCF + hydrogen atom ([H]) | 4.784 |
| C-H | C=CO[CH]F + hydrogen atom ([H]) | 4.341 |
| C-O | vinyl radical ([CH]=C) + [O]CF | 4.204 |
| C-O | C=C[O] + [CH2]F | 3.113 |

C=CC(S)NC(=O)c1ccccc1:

| bond | radicals formed | bond dissociation enthalpy (eV) |
| --- | --- | --- |
| C-H | C=CC(S)NC(=O)c1cc[c]cc1 + hydrogen atom ([H]) | 4.898 |
| C-H | C=CC(S)NC(=O)c1c[c]ccc1 + hydrogen atom ([H]) | 4.897 |
| C-H | C=CC(S)NC(=O)c1[c]cccc1 + hydrogen atom ([H]) | 4.843 |
| C-H | [CH]=CC(S)NC(=O)c1ccccc1 + hydrogen atom ([H]) | 4.801 |
| C-H | C=[C]C(S)NC(=O)c1ccccc1 + hydrogen atom ([H]) | 4.778 |
| N-H | C=CC(S)[N]C(=O)c1ccccc1 + hydrogen atom ([H]) | 4.559 |
| C-C | C=CC(S)N[C]=O + phenyl radical ([c]1ccccc1) | 4.451 |
| C-N | C=CC([NH])S + O=[C]c1ccccc1 | 4.123 |
| C-C | vinyl radical ([CH]=C) + O=C(N[CH]S)c1ccccc1 | 4.005 |
| S-H | C=CC([S])NC(=O)c1ccccc1 + hydrogen atom ([H]) | 3.843 |
| C-H | C=C[C](S)NC(=O)c1ccccc1 + hydrogen atom ([H]) | 3.497 |
| C-N | C=C[CH]S + [NH]C(=O)c1ccccc1 | 3.351 |
| C-S | C=C[CH]NC(=O)c1ccccc1 + sulfanyl radical ([SH]) | 2.386 |

COCCC(=N)O:

| bond | radicals formed | bond dissociation enthalpy (eV) |
| --- | --- | --- |
| C-O | COCC[C]=N + hydroxyl radical ([OH]) | 4.680 |
| O-H | COCCC(=N)[O] + hydrogen atom ([H]) | 4.420 |
| N-H | COCCC(=[N])O + hydrogen atom ([H]) | 4.303 |
| C-H | [CH2]OCCC(=N)O + hydrogen atom ([H]) | 4.195 |
| C-C | [CH2]COC + N=[C]O | 4.175 |
| C-H | CO[CH]CC(=N)O + hydrogen atom ([H]) | 4.125 |
| C-H | COC[CH]C(=N)O + hydrogen atom ([H]) | 4.076 |
| C-O | methoxy radical (C[O]) + [CH2]CC(=N)O | 3.729 |
| C-O | methyl radical ([CH3]) + N=C(O)CC[O] | 3.680 |
| C-C | [CH2]OC + [CH2]C(=N)O | 3.492 |

CC1(C(N)=O)CCCC(O)(S(=O)(=O)CS(N)(=O)=O)OC1Br:

| bond | radicals formed | bond dissociation enthalpy (eV) |
| --- | --- | --- |
| N-H | CC1(C([NH])=O)CCCC(O)(S(=O)(=O)CS(N)(=O)=O)OC1Br + hydrogen atom ([H]) | 4.828 |
| N-H | CC1(C(N)=O)CCCC(O)(S(=O)(=O)CS([NH])(=O)=O)OC1Br + hydrogen atom ([H]) | 4.782 |
| C-H | [CH2]C1(C(N)=O)CCCC(O)(S(=O)(=O)CS(N)(=O)=O)OC1Br + hydrogen atom ([H]) | 4.479 |
| C-H | CC1(C(N)=O)CCCC(O)(S(=O)(=O)[CH]S(N)(=O)=O)OC1Br + hydrogen atom ([H]) | 4.425 |
| C-O | CC1(C(N)=O)CCC[C](S(=O)(=O)CS(N)(=O)=O)OC1Br + hydroxyl radical ([OH]) | 4.365 |
| C-H | CC1(C(N)=O)CC[CH]C(O)(S(=O)(=O)CS(N)(=O)=O)OC1Br + hydrogen atom ([H]) | 4.305 |
| C-H | CC1(C(N)=O)C[CH]CC(O)(S(=O)(=O)CS(N)(=O)=O)OC1Br + hydrogen atom ([H]) | 4.298 |
| C-H | CC1(C(N)=O)[CH]CCC(O)(S(=O)(=O)CS(N)(=O)=O)OC1Br + hydrogen atom ([H]) | 4.284 |
| C-N | CC1([C]=O)CCCC(O)(S(=O)(=O)CS(N)(=O)=O)OC1Br + amino radical ([NH2]) | 4.279 |
| C-H | CC1(C(N)=O)CCCC(O)(S(=O)(=O)CS(N)(=O)=O)O[C]1Br + hydrogen atom ([H]) | 4.222 |
| N-S | CC1(C(N)=O)CCCC(O)(S(=O)(=O)C[S](=O)=O)OC1Br + amino radical ([NH2]) | 3.603 |
| C-C | C[C]1CCCC(O)(S(=O)(=O)CS(N)(=O)=O)OC1Br + N[C]=O | 3.528 |
| C-C | methyl radical ([CH3]) + NC(=O)[C]1CCCC(O)(S(=O)(=O)CS(N)(=O)=O)OC1Br | 3.502 |
| C-S | [CH2]S(=O)(=O)C1(O)CCCC(C)(C(N)=O)C(Br)O1 + N[S](=O)=O | 3.247 |
| C-S | CC1(C(N)=O)CCC[C](O)OC1Br + NS(=O)(=O)C[S](=O)=O | 3.115 |
| C-S | CC1(C(N)=O)CCCC(O)([S](=O)=O)OC1Br + [CH2]S(N)(=O)=O | 3.108 |
| C-Br | CC1(C(N)=O)[CH]OC(O)(S(=O)(=O)CS(N)(=O)=O)CCC1 + bromine atom ([Br]) | 3.023 |

N#Cc1csc(C#N)n1:

| bond | radicals formed | bond dissociation enthalpy (eV) |
| --- | --- | --- |
| C-C | [C]#N + N#Cc1n[c]cs1 | 5.687 |
| C-C | N#Cc1cs[c]n1 + [C]#N | 5.483 |
| C-H | N#Cc1[c]sc(C#N)n1 + hydrogen atom ([H]) | 5.221 |

C=CCOc1cccc(C(C)=O)c1:

| bond | radicals formed | bond dissociation enthalpy (eV) |
| --- | --- | --- |
| C-H | C=CCOc1[c]ccc(C(C)=O)c1 + hydrogen atom ([H]) | 4.922 |
| C-H | C=CCOc1cc[c]c(C(C)=O)c1 + hydrogen atom ([H]) | 4.895 |
| C-H | C=CCOc1c[c]cc(C(C)=O)c1 + hydrogen atom ([H]) | 4.894 |
| C-H | C=CCOc1[c]c(C(C)=O)ccc1 + hydrogen atom ([H]) | 4.879 |
| C-H | [CH]=CCOc1cccc(C(C)=O)c1 + hydrogen atom ([H]) | 4.841 |
| C-H | C=[C]COc1cccc(C(C)=O)c1 + hydrogen atom ([H]) | 4.736 |
| C-O | C=CC[O] + CC(=O)c1c[c]ccc1 | 4.452 |
| C-C | vinyl radical ([CH]=C) + [CH2]Oc1cccc(C(C)=O)c1 | 4.270 |
| C-C | C=CCOc1c[c]ccc1 + acetyl radical (C[C]=O) | 4.264 |
| C-H | [CH2]C(=O)c1cccc(OCC=C)c1 + hydrogen atom ([H]) | 4.191 |
| C-C | C=CCOc1cccc([C]=O)c1 + methyl radical ([CH3]) | 3.695 |
| C-H | C=C[CH]Oc1cccc(C(C)=O)c1 + hydrogen atom ([H]) | 3.574 |
| C-O | allyl radical ([CH2]C=C) + CC(=O)c1cccc([O])c1 | 2.295 |